## Calculated geometry and vibrations (isolated molecules, Å, at the energy minimum)

### CSC[C@H](O)CBr, C4H9BrOS

16
CSC[C@H](O)CBr
C 0.722 -0.380 0.321
O 0.665 -1.780 0.510
C -0.601 0.276 0.690
C 1.859 0.085 1.208
H -0.565 1.352 0.526
H -2.517 -0.058 -2.479
H -0.190 -2.069 0.167
H 0.973 -0.144 -0.718
H 2.761 -0.476 0.992
S -1.999 -0.426 -0.210
C -1.704 0.279 -1.841
H -1.717 1.365 -1.790
H 1.605 -0.006 2.259
H -0.810 0.092 1.745
Br 2.280 1.952 0.884
H -0.762 -0.062 -2.264

Vibrational wavenumbers, cm⁻¹: 41, 82, 101, 162, 182, 218, 279, 331, 417, 472, 487, 703, 719, 768, 839, 870, 962, 978, 1032, 1067, 1100, 1157, 1237, 1248, 1278, 1304, 1362, 1380, 1436, 1462, 1479, 1487, 1491, 3012, 3048, 3056, 3107, 3119, 3139, 3150, 3180, 3723
Zero-point energy: 81.0 kcal/mol
Entropy at 298.15 K (vibrations below 60 cm^-1 counted as 60): 407.6 J/(mol K)
Rotational constants (GHz): 2.613, 0.605, 0.533

### CSC[C@H](O)CC#N, C5H9NOS

17
CSC[C@H](O)CC#N
H 0.337 -0.961 1.052
C 0.025 0.081 0.966
H -2.481 -0.227 -1.393
H -2.639 -0.231 0.361
O -1.093 1.677 -0.473
H 3.546 0.930 0.129
C -0.691 0.332 -0.353
C 2.617 0.371 0.062
H -0.030 0.053 -1.182
H 2.265 0.398 -0.966
S 1.453 1.160 1.190
H -0.650 0.310 1.792
N -1.445 -3.047 -0.430
C -1.702 -1.920 -0.448
H -0.335 2.215 -0.210
C -1.975 -0.485 -0.465
H 2.796 -0.657 0.367

Vibrational wavenumbers, cm⁻¹: 46, 81, 93, 152, 164, 217, 271, 336, 370, 424, 459, 486, 563, 720, 770, 838, 886, 953, 974, 979, 1061, 1063, 1128, 1189, 1253, 1278, 1293, 1331, 1363, 1397, 1434, 1462, 1479, 1480, 1491, 2300, 3007, 3049, 3052, 3073, 3113, 3126, 3140, 3151, 3738
Zero-point energy: 86.1 kcal/mol
Entropy at 298.15 K (vibrations below 60 cm^-1 counted as 60): 407.7 J/(mol K)
Rotational constants (GHz): 2.642, 0.968, 0.795

### CSC[C@H](O)CN(C)C, C6H15NOS

24
CSC[C@H](O)CN(C)C
C 1.672 -0.316 1.310
H -0.490 0.440 3.209
H -0.489 -1.199 -0.037
H -0.896 1.523 -3.130
H 0.345 0.256 -3.235
O -0.077 1.281 0.933
C -0.170 0.950 -2.555
H -0.345 -0.882 4.395
H -1.459 -1.398 -2.683
C 0.084 -0.507 -0.653
H 2.211 0.403 1.928
N -0.851 0.247 -1.479
H 1.547 1.034 -0.307
H -2.590 -0.034 -2.599
H 2.415 -0.924 0.791
C -1.879 -0.625 -2.024
H -2.410 -1.115 -1.211
H -0.796 1.399 0.295
H 0.792 -1.091 -1.262
S 0.780 -1.443 2.403
C 0.181 -0.288 3.651
H 0.563 1.644 -2.149
H 1.019 0.216 4.129
C 0.841 0.429 0.278

Vibrational wavenumbers, cm⁻¹: 46, 62, 95, 111, 155, 178, 214, 251, 254, 266, 332, 382, 407, 440, 526, 580, 597, 705, 751, 838, 873, 902, 982, 992, 1015, 1063, 1069, 1089, 1123, 1127, 1184, 1202, 1246, 1284, 1310, 1311, 1335, 1355, 1375, 1391, 1445, 1449, 1466, 1470, 1471, 1495, 1496, 1500, 1509, 1510, 1519, 2946, 2955, 2960, 2971, 3047, 3052, 3082, 3089, 3092, 3104, 3130, 3134, 3135, 3170, 3691
Zero-point energy: 133.4 kcal/mol
Entropy at 298.15 K (vibrations below 60 cm^-1 counted as 60): 444.6 J/(mol K)
Rotational constants (GHz): 2.663, 0.659, 0.633

### CSC[C@H](O)CP(=O)(O)O, C4H11O4PS

21
CSC[C@H](O)CP(=O)(O)O
P 2.228 -0.674 -1.074
H 1.480 -1.089 1.174
H -0.298 0.631 -0.609
H -2.497 2.597 0.701
H -0.629 1.170 1.792
O 1.762 -2.127 -1.465
H -3.931 1.892 -0.063
H 0.800 -2.201 -1.349
C -2.873 1.746 0.137
H -2.346 1.663 -0.810
H 4.317 -0.351 -1.053
C 1.316 -0.303 0.436
O -0.627 -1.395 -0.381
S -2.737 0.239 1.116
C -0.954 0.206 1.398
H 1.709 0.635 0.829
C -0.169 -0.151 0.145
O 2.111 0.379 -2.080
H -1.592 -1.355 -0.398
O 3.718 -0.957 -0.607
H -0.789 -0.555 2.161

Vibrational wavenumbers, cm⁻¹: 44, 55, 78, 113, 138, 171, 212, 240, 256, 272, 305, 348, 387, 422, 466, 478, 484, 544, 573, 711, 753, 811, 838, 842, 902, 950, 960, 979, 1021, 1048, 1053, 1108, 1146, 1171, 1232, 1246, 1291, 1309, 1328, 1364, 1398, 1427, 1451, 1458, 1479, 1492, 3032, 3048, 3052, 3059, 3112, 3120, 3140, 3152, 3661, 3726, 3850
Zero-point energy: 103.4 kcal/mol
Entropy at 298.15 K (vibrations below 60 cm^-1 counted as 60): 464.2 J/(mol K)
Rotational constants (GHz): 2.405, 0.424, 0.415

### CSC[C@H](O)C[N+](=O)[O-], C4H9NO3S

18
CSC[C@H](O)C[N+](=O)[O-]
O 0.938 -0.418 -0.953
H -1.743 -2.588 -1.136
C 0.589 1.128 0.890
O 2.781 1.351 0.127
C -1.219 -2.531 -0.184
H -1.512 -3.377 0.433
H -0.147 -2.538 -0.346
H 1.859 -0.138 -0.897
S -1.729 -1.051 0.711
N 1.906 1.832 0.843
O 2.043 2.829 1.526
C -1.296 0.232 -0.484
H -1.924 1.091 -0.245
H 0.718 0.274 1.551
C 0.161 0.664 -0.495
H 0.250 1.513 -1.185
H -1.565 -0.111 -1.483
H -0.108 1.837 1.325

Vibrational wavenumbers, cm⁻¹: 21, 57, 90, 102, 166, 187, 241, 262, 360, 370, 498, 546, 565, 628, 705, 752, 758, 852, 910, 946, 984, 989, 1006, 1090, 1131, 1220, 1250, 1256, 1320, 1329, 1360, 1394, 1419, 1446, 1451, 1468, 1472, 1498, 1609, 2988, 3053, 3060, 3099, 3116, 3142, 3173, 3175, 3772
Zero-point energy: 89.0 kcal/mol
Entropy at 298.15 K (vibrations below 60 cm^-1 counted as 60): 423.7 J/(mol K)
Rotational constants (GHz): 3.001, 0.689, 0.628

### N#CC[C@H](O)CBr, C4H6BrNO

13
N#CC[C@H](O)CBr
C 0.813 -0.873 0.146
H -1.167 -0.599 0.925
C -0.679 1.177 -0.093
Br 0.149 1.787 -1.748
C 1.484 -0.338 1.328
C -0.617 -0.333 0.020
N 1.965 0.123 2.273
H 1.389 -0.607 -0.741
H -1.708 1.514 -0.138
O -1.283 -0.975 -1.038
H -0.968 -0.588 -1.863
H 0.770 -1.958 0.213
H -0.148 1.669 0.716

Vibrational wavenumbers, cm⁻¹: 48, 143, 153, 180, 352, 370, 384, 409, 505, 536, 665, 843, 886, 955, 985, 1062, 1130, 1185, 1228, 1253, 1298, 1336, 1391, 1430, 1475, 1477, 2297, 3060, 3075, 3110, 3130, 3183, 3772
Zero-point energy: 61.9 kcal/mol
Entropy at 298.15 K (vibrations below 60 cm^-1 counted as 60): 373.8 J/(mol K)
Rotational constants (GHz): 2.560, 1.074, 0.849